## Bond dissociation enthalpy by substituent, calculated (gas phase, 298.15 K, ±0.6 kcal/mol)

| substituent | molecule | product | bond dissociation enthalpy (kcal/mol) |
| --- | --- | --- | --- |
| cyclopropyl | COc1ccc(CC(=O)CC2CC2)cc1 | COc1ccc(C[C]=O)cc1 + [CH2]C1CC1 | 81.8 |
| acetoxy | COc1ccc(CC(=O)COC(C)=O)cc1 | COc1ccc(C[C]=O)cc1 + [CH2]OC(C)=O | 82.6 |
| hydroxy | COc1ccc(CC(=O)CO)cc1 | COc1ccc(C[C]=O)cc1 + [CH2]O | 82.9 |
| hydroxymethyl | COc1ccc(CC(=O)CCO)cc1 | COc1ccc(C[C]=O)cc1 + [CH2]CO | 87.1 |
| H | COc1ccc(CC(C)=O)cc1 | COc1ccc(C[C]=O)cc1 + [CH3] | 84.9 |